**Reaction enthalpies from bond strengths (calculated, gas phase, 298.15 K, bond dissociation enthalpies in kJ/mol, ±2 kJ/mol)**

CCCC(C)C(C)C + ClCl → Cl + CCCC(C)(Cl)C(C)C: ΔH -141.8 kJ/mol
  broken: H-C in CCCC(C)C(C)C 403.6, Cl-Cl in ClCl 242.0
  formed: H-Cl in Cl 431.1, C-Cl in CCCC(C)(Cl)C(C)C 356.3

CSn1ccc(=O)cc1 + [H][H] → O=c1ccn(S)cc1 + C: ΔH -43.7 kJ/mol
  broken: S-C in CSn1ccc(=O)cc1 264.3, H-H in [H][H] 435.4
  formed: S-H in O=c1ccn(S)cc1 305.4, C-H in C 438.0